## Computed reaction energies (isolated molecules, 298.15 K, ±0.6 kcal/mol)

{"reaction": "CCC(=O)OCS(C)(=O)=O + chlorine (ClCl) ⇌ CC(Cl)C(=O)OCS(C)(=O)=O + hydrogen chloride (Cl)", "type": "chlorination of a saturated carbon", "heat_of_reaction_kcal_per_mol": -25.6, "gibbs_energy_of_reaction_kcal_per_mol": -24.6}
{"reaction": "CCC(=O)OCS(C)(=O)=O + water (O) ⇌ propionic acid (CCC(=O)O) + CS(=O)(=O)CO", "type": "hydrolysis of the C(=O)-O bond", "heat_of_reaction_kcal_per_mol": -0.4, "gibbs_energy_of_reaction_kcal_per_mol": -2.2}
{"reaction": "CCC(=O)OCS(C)(=O)=O + chlorine (ClCl) ⇌ CCC(=O)OC(Cl)S(C)(=O)=O + hydrogen chloride (Cl)", "type": "chlorination of a saturated carbon", "heat_of_reaction_kcal_per_mol": -26.1, "gibbs_energy_of_reaction_kcal_per_mol": -26.0}
{"reaction": "CCC(=O)OCS(C)(=O)=O + methane (C) ⇌ propane (CCC) + CS(=O)(=O)COC=O", "type": "exchange of groups with methane", "heat_of_reaction_kcal_per_mol": 11.3, "gibbs_energy_of_reaction_kcal_per_mol": 9.8}
{"reaction": "CCC(=O)OCSC + chlorine (ClCl) ⇌ CSCOC(=O)C(C)Cl + hydrogen chloride (Cl)", "type": "chlorination of a saturated carbon", "heat_of_reaction_kcal_per_mol": -26.8, "gibbs_energy_of_reaction_kcal_per_mol": -25.8}
{"reaction": "CCC(=O)OCSC + methane (C) ⇌ propane (CCC) + CSCOC=O", "type": "exchange of groups with methane", "heat_of_reaction_kcal_per_mol": 10.8, "gibbs_energy_of_reaction_kcal_per_mol": 9.3}
{"reaction": "CCC(=O)OCSC + hydrogen peroxide (OO) ⇌ CCC(=O)OCS(C)=O + water (O)", "type": "oxidation of the sulfur atom with hydrogen peroxide", "heat_of_reaction_kcal_per_mol": -49.0, "gibbs_energy_of_reaction_kcal_per_mol": -47.3}
{"reaction": "CCC(=O)OCSC + chlorine (ClCl) ⇌ CSCOC(=O)CCCl + hydrogen chloride (Cl)", "type": "chlorination of a saturated carbon", "heat_of_reaction_kcal_per_mol": -27.4, "gibbs_energy_of_reaction_kcal_per_mol": -26.4}
{"reaction": "CCC(=O)OC[N+](=O)[O-] + chlorine (ClCl) ⇌ CCC(=O)OC(Cl)[N+](=O)[O-] + hydrogen chloride (Cl)", "type": "chlorination of a saturated carbon", "heat_of_reaction_kcal_per_mol": -23.0, "gibbs_energy_of_reaction_kcal_per_mol": -22.5}
{"reaction": "CCC(=O)OC[N+](=O)[O-] + 3 hydrogen ([H][H]) ⇌ CCC(=O)OCN + 2 water (O)", "type": "reduction of the nitro group with hydrogen", "heat_of_reaction_kcal_per_mol": -110.0, "gibbs_energy_of_reaction_kcal_per_mol": -107.0}
{"reaction": "CCC(=O)OC[N+](=O)[O-] + water (O) ⇌ propionic acid (CCC(=O)O) + O=[N+]([O-])CO", "type": "hydrolysis of the C(=O)-O bond", "heat_of_reaction_kcal_per_mol": 0.3, "gibbs_energy_of_reaction_kcal_per_mol": -1.4}
{"reaction": "CCC(=O)OC[N+](=O)[O-] + chlorine (ClCl) ⇌ O=C(CCCl)OC[N+](=O)[O-] + hydrogen chloride (Cl)", "type": "chlorination of a saturated carbon", "heat_of_reaction_kcal_per_mol": -27.0, "gibbs_energy_of_reaction_kcal_per_mol": -26.0}
{"reaction": "CCCC(=O)OCC(C)C + chlorine (ClCl) ⇌ CCCC(=O)OCC(C)(C)Cl + hydrogen chloride (Cl)", "type": "chlorination of a saturated carbon", "heat_of_reaction_kcal_per_mol": -32.5, "gibbs_energy_of_reaction_kcal_per_mol": -31.7}
{"reaction": "CCCC(=O)OCC(C)C + methane (C) ⇌ CC(C)COC=O + butane (CCCC)", "type": "exchange of groups with methane", "heat_of_reaction_kcal_per_mol": 9.8, "gibbs_energy_of_reaction_kcal_per_mol": 7.8}
{"reaction": "CCCC(=O)OCC(C)C + water (O) ⇌ CC(C)CO + CCCC(=O)O", "type": "hydrolysis of the C(=O)-O bond", "heat_of_reaction_kcal_per_mol": 4.6, "gibbs_energy_of_reaction_kcal_per_mol": 2.8}
{"reaction": "CCCC(=O)OCC(C)C + methane (C) ⇌ CC(=O)OCC(C)C + propane (CCC)", "type": "exchange of groups with methane", "heat_of_reaction_kcal_per_mol": 2.8, "gibbs_energy_of_reaction_kcal_per_mol": 0.3}
{"reaction": "CCCC(=O)OCC(F)(F)F + chlorine (ClCl) ⇌ CCCC(=O)OC(Cl)C(F)(F)F + hydrogen chloride (Cl)", "type": "chlorination of a saturated carbon", "heat_of_reaction_kcal_per_mol": -25.9, "gibbs_energy_of_reaction_kcal_per_mol": -25.1}
{"reaction": "CCCC(=O)OCC(F)(F)F + water (O) ⇌ CCCC(=O)O + OCC(F)(F)F", "type": "hydrolysis of the C(=O)-O bond", "heat_of_reaction_kcal_per_mol": 1.9, "gibbs_energy_of_reaction_kcal_per_mol": 0.3}
{"reaction": "CCCC(=O)OCC(F)(F)F + methane (C) ⇌ CCCC(=O)OCC + fluoroform (FC(F)F)", "type": "exchange of groups with methane", "heat_of_reaction_kcal_per_mol": 4.4, "gibbs_energy_of_reaction_kcal_per_mol": 2.5}
{"reaction": "CCCC(=O)OCC(F)(F)F + chlorine (ClCl) ⇌ CCC(Cl)C(=O)OCC(F)(F)F + hydrogen chloride (Cl)", "type": "chlorination of a saturated carbon", "heat_of_reaction_kcal_per_mol": -26.0, "gibbs_energy_of_reaction_kcal_per_mol": -25.2}
{"reaction": "CCCC(=O)OCC(N)=O + water (O) ⇌ CCCC(=O)OCC(=O)O + ammonia (N)", "type": "hydrolysis of the C(=O)-N bond", "heat_of_reaction_kcal_per_mol": 2.1, "gibbs_energy_of_reaction_kcal_per_mol": 2.7}
{"reaction": "CCCC(=O)OCC(N)=O + water (O) ⇌ CCCC(=O)O + NC(=O)CO", "type": "hydrolysis of the C(=O)-O bond", "heat_of_reaction_kcal_per_mol": 1.7, "gibbs_energy_of_reaction_kcal_per_mol": 0.0}
{"reaction": "CCCC(=O)OCC(N)=O + chlorine (ClCl) ⇌ CC(Cl)CC(=O)OCC(N)=O + hydrogen chloride (Cl)", "type": "chlorination of a saturated carbon", "heat_of_reaction_kcal_per_mol": -31.6, "gibbs_energy_of_reaction_kcal_per_mol": -30.2}
{"reaction": "CCCC(=O)OCC(N)=O + chlorine (ClCl) ⇌ CCCC(=O)OC(Cl)C(N)=O + hydrogen chloride (Cl)", "type": "chlorination of a saturated carbon", "heat_of_reaction_kcal_per_mol": -26.4, "gibbs_energy_of_reaction_kcal_per_mol": -24.8}